Conformers of C=C[C@@H](OC(=O)CB(O)O)OC(F)(F)F, calculated (isolated molecules, atoms numbered as in the SMILES, hydrogens last, ±0.1 kcal/mol):

conformer: shape, relative energy (kcal/mol)
- 1: C1-C2-C3-O4 117°; C2-C3-O4-C5 -120°; C3-O4-C5-O6 3°; O4-C5-C7-B8 -142°; C5-C7-B8-O9 -23°; hydrogen bond O9-H···O6 1.97 Å, 0.00
- 2: C1-C2-C3-O4 -121°; C2-C3-O4-C5 -97°; C3-O4-C5-O6 4°; O4-C5-C7-B8 -59°; C5-C7-B8-O9 35°, 1.88
- 3: C1-C2-C3-O4 127°; C2-C3-O4-C5 -153°; C3-O4-C5-O6 2°; O4-C5-C7-B8 -146°; C5-C7-B8-O9 161°; hydrogen bond O10-H···O6 1.95 Å, 1.96